Deprotonation enthalpies (computed, isolated molecules, 298.15 K, ±0.02 eV):

C=CCOC(=N)Cc1ccc(N)cc1:

| ion formed | atom | deprotonation enthalpy (eV) |
| --- | --- | --- |
| C=CCOC(=N)Cc1ccc([NH-])cc1 | N | 15.671 |

C=CNc1nc(OCCB(O)O)c(B(O)O)nc1SC:

| ion formed | atom | deprotonation enthalpy (eV) |
| --- | --- | --- |
| C=C[N-]c1nc(OCCB(O)O)c(B(O)O)nc1SC | N | 14.465 |
| C=CNc1nc(OCCB([O-])O)c(B(O)O)nc1SC | O | 14.738 |
| C=CNc1nc(OCCB(O)O)c(B([O-])O)nc1SC | O | 14.782 |

CC(C)CC(=O)NCC(F)(F)F:

| ion formed | atom | deprotonation enthalpy (eV) |
| --- | --- | --- |
| CC(C)CC(=O)[N-]CC(F)(F)F | N | 15.053 |
| CC(C)[CH-]C(=O)NCC(F)(F)F | C | 15.895 |

Cc1ccc2c(N(C)C)c[nH]c2c1:

| ion formed | atom | deprotonation enthalpy (eV) |
| --- | --- | --- |
| Cc1ccc2c(N(C)C)c[n-]c2c1 | N | 15.209 |